# Reaction enthalpies from bond strengths (calculated, gas phase, 298.15 K, bond dissociation enthalpies in kcal/mol, from a machine-learned potential, ±0.5 kcal/mol)

O=[N+]([O-])C1C=CCCC1 + C -> CC1C=CCCC1 + O=[NH+][O-]
Broken: C-N in O=[N+]([O-])C1C=CCCC1 46.5, C-H in C 104.7
Formed: C-C in CC1C=CCCC1 73.7, N-H in O=[NH+][O-] 70.4
ΔH = 151.2 - 144.1 = 7.1 kcal/mol